Bond strengths, calculated (isolated molecules, 298.15 K, from a machine-learned potential, ±0.5 kcal/mol):

**C=C(C)CC(N)=S**

bond: radicals formed; bond dissociation enthalpy (kcal/mol)
C-C: C=[C]CC(N)=S + methyl radical, [CH3]; 100.6
C-C: C=[C]C + [CH2]C(N)=S; 90.2
C-C: [CH2]C(=C)C + N[C]=S; 73.1
C-N: C=C(C)C[C]=S + amino radical, [NH2]; 99.4
C-H: [CH]=C(C)CC(N)=S + hydrogen atom, [H]; 112.1
C-H: [CH2]C(=C)CC(N)=S + hydrogen atom, [H]; 89.5
C-H: C=C(C)[CH]C(N)=S + hydrogen atom, [H]; 84.9
N-H: C=C(C)CC([NH])=S + hydrogen atom, [H]; 95.9

**2-methoxyfuran, COc1ccco1**

C-O: methyl radical, [CH3] + [O]c1ccco1; 45.5
C-O: methoxy radical, C[O] + [c]1ccco1; 108.9
C-H: [CH2]Oc1ccco1 + hydrogen atom, [H]; 98.9
C-H: COc1[c]cco1 + hydrogen atom, [H]; 120.9
C-H: COc1c[c]co1 + hydrogen atom, [H]; 119.5
C-H: COc1cc[c]o1 + hydrogen atom, [H]; 120.7

**CCc1cccnc1S**

C-C: methyl radical, [CH3] + [CH2]c1cccnc1S; 77.8
C-C: ethyl radical, [CH2]C + Sc1[c]cccn1; 103.9
C-S: CCc1[c]nccc1 + sulfanyl radical, [SH]; 85.2
C-H: [CH2]Cc1cccnc1S + hydrogen atom, [H]; 101.8
C-H: C[CH]c1cccnc1S + hydrogen atom, [H]; 87.5
C-H: CCc1[c]ccnc1S + hydrogen atom, [H]; 111.8
C-H: CCc1c[c]cnc1S + hydrogen atom, [H]; 113.8
C-H: CCc1cc[c]nc1S + hydrogen atom, [H]; 108.0
S-H: CCc1cccnc1[S] + hydrogen atom, [H]; 86.4

**O=CCNCC=O**

C-C: formyl radical, [CH]=O + [CH2]NCC=O; 74.4
C-N: [CH2]C=O + [NH]CC=O; 74.7
C-H: O=[C]CNCC=O + hydrogen atom, [H]; 87.7
C-H: O=C[CH]NCC=O + hydrogen atom, [H]; 73.5
N-H: O=CC[N]CC=O + hydrogen atom, [H]; 96.5

**CN(C)C1CCCCO1**

C-N: methyl radical, [CH3] + C[N]C1CCCCO1; 79.9
C-N: C[N]C + [CH]1CCCCO1; 80.9
C-H: [CH2]N(C)C1CCCCO1 + hydrogen atom, [H]; 93.7
C-H: CN(C)[C]1CCCCO1 + hydrogen atom, [H]; 93.0
C-H: CN(C)C1[CH]CCCO1 + hydrogen atom, [H]; 99.7
C-H: CN(C)C1C[CH]CCO1 + hydrogen atom, [H]; 99.1
C-H: CN(C)C1CC[CH]CO1 + hydrogen atom, [H]; 100.4
C-H: CN(C)C1CCC[CH]O1 + hydrogen atom, [H]; 95.7

**C[Si](C)(C)NC(=O)O**

C-Si: methyl radical, [CH3] + C[Si](C)NC(=O)O; 94.7
N-Si: C[Si](C)C + [NH]C(=O)O; 120.8
C-N: C[Si](C)(C)[NH] + O=[C]O; 112.1
C-O: C[Si](C)(C)N[C]=O + hydroxyl radical, [OH]; 109.7
C-H: [CH2][Si](C)(C)NC(=O)O + hydrogen atom, [H]; 101.7
N-H: C[Si](C)(C)[N]C(=O)O + hydrogen atom, [H]; 113.0
O-H: C[Si](C)(C)NC([O])=O + hydrogen atom, [H]; 109.5

**CCC1CCCC(F)C1**

C-C: methyl radical, [CH3] + [CH2]C1CCCC(F)C1; 89.3
C-C: ethyl radical, [CH2]C + FC1C[CH]CCC1; 87.7
C-F: CCC1C[CH]CCC1 + fluorine atom, [F]; 115.4
C-H: [CH2]CC1CCCC(F)C1 + hydrogen atom, [H]; 101.0
C-H: C[CH]C1CCCC(F)C1 + hydrogen atom, [H]; 98.8
C-H: CC[C]1CCCC(F)C1 + hydrogen atom, [H]; 97.3
C-H: CCC1[CH]CCC(F)C1 + hydrogen atom, [H]; 99.5
C-H: CCC1C[CH]CC(F)C1 + hydrogen atom, [H]; 98.9
C-H: CCC1CC[CH]C(F)C1 + hydrogen atom, [H]; 100.2
C-H: CCC1CCC[C](F)C1 + hydrogen atom, [H]; 98.2
C-H: CCC1[CH]C(F)CCC1 + hydrogen atom, [H]; 100.4